Reaction thermochemistry, computed (gas phase, 298.15 K, ±4 kJ/mol)

reaction                                                                                            ΔH (kJ/mol)  Gibbs energy of reaction (kJ/mol)
COC(=O)NCSC + toluene (Cc1ccccc1) -> CSCNC(=O)OCc1ccccc1 + methane (C)                              -21.2        -3.7
O=C(NCSCCl)OCc1ccccc1 + hydrogen chloride (Cl) -> CSCNC(=O)OCc1ccccc1 + chlorine (ClCl)             113.4        108.1
CSCNC(=O)OC(Cl)c1ccccc1 + hydrogen chloride (Cl) -> CSCNC(=O)OCc1ccccc1 + chlorine (ClCl)           122.4        121.0
CSCN + O=C(O)OCc1ccccc1 -> CSCNC(=O)OCc1ccccc1 + water (O)                                          -38.1        -28.3
CSCNC(=O)OCc1cccc(Cl)c1 + hydrogen chloride (Cl) -> CSCNC(=O)OCc1ccccc1 + chlorine (ClCl)           123.2        119.4
CSCNC(=O)OCc1ccc([N+](=O)[O-])cc1 + water (O) -> CSCNC(=O)OCc1ccccc1 + nitric acid (O[N+](=O)[O-])  126.3        119.3
CSCNC(=O)O + benzyl alcohol (OCc1ccccc1) -> CSCNC(=O)OCc1ccccc1 + water (O)                         -19.8        -7.4
CS(=O)CNC(=O)OCc1ccccc1 + water (O) -> CSCNC(=O)OCc1ccccc1 + hydrogen peroxide (OO)                 211.3        206.4